# Electron affinities of radicals, computed (isolated molecules, 298.15 K, ±0.5 kcal/mol)

radical	anion	electron affinity (kcal/mol)
[O]S(=O)(=O)OCB(O)O	O=S(=O)([O-])OCB(O)O	118.9
[O]B(O)COS(=O)(=O)O	O=S(=O)(O)OCB([O-])O	84.3
C[SiH2]C[NH]	C[SiH2]C[NH-]	18.9
C[Si](C)(C)C=C[O]	C[Si](C)(C)C=C[O-]	52.3